**Reaction energies, calculated (isolated molecules, 298.15 K, machine-learned potential, ±0.6 kcal/mol)**

reaction	heat of reaction (kcal/mol)
C=CC1CC(C(=O)O)N1 + C=CC=C -> O=C(O)C1CC(C2CC=CCC2)N1	-40.4
C=CC1CC(C(=O)O)N1 + BrBr -> O=C(O)C1CC(C(Br)CBr)N1	-29.7
C=CC1CC(C(=O)O)N1 + ClCl -> C=CC1CC(Cl)(C(=O)O)N1 + Cl	-30.1
C=CC1CC(C(=O)O)N1 + ClCl -> C=CC1NC(C(=O)O)C1Cl + Cl	-28.8
C=CC1CC(C(=O)O)N1 -> C=CC1CCN1 + O=C=O	-3.3
C=CC1CC(C(=O)O)N1 + CN -> C=CC1CC(C(=O)NC)N1 + O	-9.0
C=CC1CC(C(=O)O)N1 + O -> CC(O)C1CC(C(=O)O)N1	-15.6
C=CC1CC(C(=O)O)N1 + C -> C=C + CC1CC(C(=O)O)N1	4.3
C=CC1CC(C(N)=O)N1 + O -> CC(O)C1CC(C(N)=O)N1	-14.1
C=CC1CC(C(N)=O)N1 + [H][H] -> CCC1CC(C(N)=O)N1	-31.0
C=CC1CC(C(N)=O)N1 + ClCl -> C=CC1CC(Cl)(C(N)=O)N1 + Cl	-31.6
C=CC1CC(C(N)=O)N1 + Cl -> NC(=O)C1CC(CCCl)N1	-15.8
C=CC1CC(C(N)=O)N1 + Br -> NC(=O)C1CC(CCBr)N1	-18.0
C=CC1CC(C(N)=O)N1 + Cl -> CC(Cl)C1CC(C(N)=O)N1	-18.8
C=CC1CC(C(N)=O)N1 + O -> NC(=O)C1CC(CCO)N1	-10.2
C=CC1CC(C(N)=O)N1 + C=CC=C -> NC(=O)C1CC(C2CC=CCC2)N1	-40.8
C=CC1CC(O)CCC(F)C1 -> C=CC1CC=CCC(F)C1 + O	8.3
C=CC1CC(O)CCC(F)C1 + Cl -> CC(Cl)C1CC(O)CCC(F)C1	-17.8
C=CC1CC(O)CCC(F)C1 + O -> CC(O)C1CC(O)CCC(F)C1	-12.4
C=CC1CC(O)CCC(F)C1 + Cl -> OC1CCC(F)CC(CCCl)C1	-14.9
C=CC1CC(O)CCC(F)C1 -> C=CC1C=CCCC(F)C1 + O	9.0
C=CC1CC(O)CCC(F)C1 + Br -> CC(Br)C1CC(O)CCC(F)C1	-19.8
C=CC1CC(O)CCC(F)C1 + O -> OCCC1CC(O)CCC(F)C1	-6.7
C=CC1CC(O)CCC(F)C1 + C=CC=C -> OC1CCC(F)CC(C2CC=CCC2)C1	-38.5